## Enthalpies of isomers (computed, gas phase, 298.15 K)

### C10H11ClO2 (±0.2 kcal/mol)

| isomer | relative enthalpy (kcal/mol) |
| --- | --- |
| CO[C@H](O)/C=C/c1ccc(Cl)cc1 | 0.0 |
| CO[C@H](O)/C=C\c1ccc(Cl)cc1 | 1.6 |

### C15H14N4O4S (±0.3 kcal/mol)

| isomer | relative enthalpy (kcal/mol) |
| --- | --- |
| O=C(O[C@@H]1[C@H](C(=O)O)CCC[C@H]1C#Cc1nncs1)c1cn[nH]c1 | 0.3 |
| O=C(O[C@H]1[C@@H](C#Cc2nncs2)CCC[C@H]1C(=O)O)c1cn[nH]c1 | 1.7 |
| O=C(O[C@H]1[C@H](C#Cc2nncs2)CCC[C@@H]1C(=O)O)c1cn[nH]c1 | 0.4 |
| O=C(O[C@H]1[C@H](C(=O)O)CCC[C@H]1C#Cc1nncs1)c1cn[nH]c1 | 0.0 |

### C14H18ClN3O (±0.8 kcal/mol)

| isomer | relative enthalpy (kcal/mol) |
| --- | --- |
| O=C(N[C@H]1CCCc2ncncc21)[C@H]1CC[C@H](Cl)C1 | 0.0 |
| Cc1cc2c(CN)c(O)cnc2c(CCCN)c1Cl | 9.0 |